Calculated positions (Å) and forces (kcal/mol/Å, ±0.2), distorted molecules. Atoms in the order of the SMILES, hydrogens last

## NC(=O)[C@H]1C(=O)N[C@H]1c1ccco1

Energy above the relaxed shape: 8.6 kcal/mol

atom x y z Fx Fy Fz
N1 -2.460 -1.294 0.307 -29.0 -13.8 37.1
C2 -1.181 -1.492 0.059 54.8 -14.2 -16.4
O3 -0.392 -2.165 0.731 -24.4 16.9 -11.5
C4 -0.707 -0.863 -1.267 1.5 15.7 37.2
C5 -1.384 0.420 -1.707 -110.5 13.1 -22.6
O6 -2.586 0.777 -1.880 73.1 -26.2 15.7
N7 -0.249 1.075 -1.877 31.9 -9.3 7.9
C8 0.597 0.020 -1.228 -35.1 12.0 -1.1
C9 1.138 0.396 0.066 3.8 16.2 40.9
C10 2.374 0.305 0.646 -6.4 -8.4 -29.7
C11 2.279 0.778 1.968 -27.8 1.1 1.8
C12 0.974 1.109 2.149 0.6 2.5 -28.0
O13 0.251 0.948 0.988 22.9 -15.8 -0.3
H14 -2.826 -1.700 1.172 4.1 7.9 -16.2
H15 -3.037 -0.694 -0.249 -0.6 6.3 -6.8
H16 -0.669 -1.605 -2.024 -0.6 -16.0 -15.2
H17 -0.106 2.053 -1.943 2.8 18.3 -1.4
H18 1.356 -0.314 -1.865 27.3 -12.6 -19.8
H19 3.239 -0.095 0.153 3.4 -0.4 -0.4
H20 3.038 0.840 2.693 15.4 0.5 14.0
H21 0.423 1.528 2.945 -7.2 6.3 15.0

## C=C[C@H](N/C=C\[N+](=O)[O-])c1ccc(C)cc1

Energy above the relaxed shape: 8.7 kcal/mol

atom x y z Fx Fy Fz
C1 -1.265 1.864 2.623 -1.9 -1.4 -2.0
C2 -0.349 2.070 1.678 -119.7 -80.7 -29.8
C3 -0.389 1.529 0.275 -2.5 -1.6 0.6
N4 -1.704 0.978 -0.017 -0.1 -0.1 -0.7
C5 -1.946 0.050 -0.948 0.1 0.3 -0.1
C6 -3.154 -0.385 -1.397 0.3 -0.1 0.2
N7 -4.378 0.129 -0.924 -1.4 -0.3 -0.3
O8 -4.362 1.016 -0.050 0.1 -0.1 -0.2
O9 -5.415 -0.327 -1.395 1.0 0.5 0.4
C10 0.703 0.503 0.059 0.0 -0.3 -0.1
C11 1.598 0.633 -0.997 0.0 0.2 0.4
C12 2.587 -0.324 -1.210 0.3 0.2 -0.5
C13 2.698 -1.433 -0.377 0.6 -0.3 -0.3
C14 3.742 -2.486 -0.618 -0.6 0.1 0.8
C15 1.797 -1.556 0.684 -0.6 -0.3 0.4
C16 0.813 -0.603 0.903 0.8 0.2 -0.7
H17 -1.140 2.291 3.607 0.3 0.1 0.0
H18 -2.153 1.272 2.450 -0.4 0.0 0.5
H19 0.426 2.589 1.873 123.9 83.3 31.4
H20 -0.188 2.364 -0.405 0.0 0.4 -0.3
H21 -2.525 1.460 0.327 0.2 -0.1 0.2
H22 -1.073 -0.422 -1.381 -0.1 -0.1 0.0
H23 -3.257 -1.156 -2.136 -0.1 -0.1 0.0
H24 1.525 1.488 -1.657 0.0 0.0 -0.1
H25 3.278 -0.205 -2.035 -0.2 -0.1 0.3
H26 4.190 -2.815 0.319 -0.1 0.1 -0.2
H27 4.534 -2.115 -1.264 0.3 0.3 -0.4
H28 3.302 -3.362 -1.097 0.0 -0.2 -0.1
H29 1.872 -2.407 1.349 0.0 0.1 -0.1
H30 0.128 -0.711 1.732 -0.4 0.0 0.4